Proton affinities, calculated (isolated molecules, 298.15 K, from a machine-learned potential, ±2 kJ/mol):

C=CC(SC=Cc1ccco1)c1ccccc1:

| ion formed | atom | proton affinity (kJ/mol) |
| --- | --- | --- |
| C=CC([SH+]C=Cc1ccco1)c1ccccc1 | S | 878.4 |

CS(=O)(=O)C1CN=NN1:

| ion formed | atom | proton affinity (kJ/mol) |
| --- | --- | --- |
| CS(=O)(=[OH+])C1CN=NN1 | O | 782.8 |

CC(=O)OC1CC(CO)CCC1C(C)=O:

| ion formed | atom | proton affinity (kJ/mol) |
| --- | --- | --- |
| CC(=O)C1CCC(CO)CC1OC(C)=[OH+] | O | 876.1 |

CSc1ccc(C=O)c(C(N)=O)c1:

| ion formed | atom | proton affinity (kJ/mol) |
| --- | --- | --- |
| CSc1ccc(C=O)c(C(N)=[OH+])c1 | O | 934.6 |
| C[SH+]c1ccc(C=O)c(C(N)=O)c1 | S | 810.6 |

CC(C)CC(C)(C)S(C)(=O)=O:

| ion formed | atom | proton affinity (kJ/mol) |
| --- | --- | --- |
| CC(C)CC(C)(C)S(C)(=O)=[OH+] | O | 837.6 |

C#CCOC(=O)CC(C)=O:

| ion formed | atom | proton affinity (kJ/mol) |
| --- | --- | --- |
| C#CCOC(=[OH+])CC(C)=O | O | 872.5 |
| C#CCOC(=O)CC(C)=[OH+] | O | 871.8 |

O=S(=O)(Cc1ccccc1)NCO:

| ion formed | atom | proton affinity (kJ/mol) |
| --- | --- | --- |
| O=S(=[OH+])(Cc1ccccc1)NCO | O | 829.0 |
| O=S(=O)(Cc1ccccc1)NC[OH2+] | O | 817.7 |